Conformers, calculated (isolated molecules, atoms numbered as in the SMILES, hydrogens last, ±0.1 kcal/mol)

**O=C=C(CC(=O)O)C[C@H]1CO1**

conformer: shape | energy above the lowest (kcal/mol)
- 1: C2-C3-C4-C5 -118°; C3-C4-C5-O6 9°; C4-C5-O7-H14 -180°; C2-C3-C8-C9 -122°; C3-C8-C9-C10 -142° | 0.00
- 2: C2-C3-C4-C5 -78°; C3-C4-C5-O6 29°; C4-C5-O7-H14 -177°; C2-C3-C8-C9 109°; C3-C8-C9-C10 -32° | 0.08
- 3: C2-C3-C4-C5 97°; C3-C4-C5-O6 -17°; C4-C5-O7-H14 179°; C2-C3-C8-C9 -123°; C3-C8-C9-C10 -144° | 0.23
- 4: C2-C3-C4-C5 111°; C3-C4-C5-O6 -1°; C4-C5-O7-H14 -180°; C2-C3-C8-C9 106°; C3-C8-C9-C10 -32° | 0.49

**FCc1cccc(Br)c1**

conformer: shape; energy above the lowest (kcal/mol)
- 1: F1-C2-C3-C4 1°; 0.00
- 2: F1-C2-C3-C4 -180°; 0.03

**O=C(CC(=O)C1CC1)c1ccc(Cl)cc1**

conformer: shape | energy above the lowest (kcal/mol)
- 1: O1-C2-C3-C4 -99°; C2-C3-C4-O5 -115°; C3-C4-C6-C7 -146°; O1-C2-C9-C10 171° | 0.00
- 2: O1-C2-C3-C4 -102°; C2-C3-C4-O5 -117°; C3-C4-C6-C7 152°; O1-C2-C9-C10 175° | 0.01
- 3: O1-C2-C3-C4 0°; C2-C3-C4-O5 -112°; C3-C4-C6-C7 143°; O1-C2-C9-C10 180° | 1.92

**CC(=O)N[C@H]1C=CCC[C@H]1C(F)(F)F**

- 1: C1-C2-N4-C5 172°; C2-N4-C5-C6 159°; C9-C10-C11-F12 -40° | 0.00
- 2: C1-C2-N4-C5 179°; C2-N4-C5-C6 115°; C9-C10-C11-F12 -69° | 0.01
- 3: C1-C2-N4-C5 173°; C2-N4-C5-C6 159°; C9-C10-C11-F12 81° | 0.21
- 4: C1-C2-N4-C5 -175°; C2-N4-C5-C6 -55°; C9-C10-C11-F12 52° | 1.98

**COc1ccc(-c2cccc(OC(C)=O)c2)cc1**

- 1: C1-O2-C3-C4 0°; C5-C6-C7-C8 -141°; C10-C11-O12-C13 128°; C11-O12-C13-C14 179° | 0.00
- 2: C1-O2-C3-C4 180°; C5-C6-C7-C8 142°; C10-C11-O12-C13 -127°; C11-O12-C13-C14 -179° | 0.08
- 3: C1-O2-C3-C4 0°; C5-C6-C7-C8 -38°; C10-C11-O12-C13 -61°; C11-O12-C13-C14 180° | 0.36
- 4: C1-O2-C3-C4 0°; C5-C6-C7-C8 -143°; C10-C11-O12-C13 -85°; C11-O12-C13-C14 180° | 0.47
- 5: C1-O2-C3-C4 179°; C5-C6-C7-C8 38°; C10-C11-O12-C13 -116°; C11-O12-C13-C14 178° | 0.50

**FC(F)(F)OCc1nc[nH]n1**

- 1: F1-C2-O5-C6 179°; C2-O5-C6-C7 175°; O5-C6-C7-N8 -78° | 0.00
- 2: F1-C2-O5-C6 -174°; C2-O5-C6-C7 -77°; O5-C6-C7-N8 -64° | 0.47